**Geometry and vibrations, computed (isolated molecules, Å, at the energy minimum)**

N[C@H]1C=CCC[C@@H]1C(F)F, C7H11F2N

21
N[C@H]1C=CCC[C@@H]1C(F)F
N -1.76 -1.45 -0.49
C -0.39 -0.95 -0.43
C 0.07 -0.31 -1.72
C 0.70 0.87 -1.79
C 1.10 1.66 -0.59
C 1.04 0.81 0.68
C -0.28 0.04 0.73
C -0.47 -0.67 2.05
F -0.51 0.24 3.07
F 0.59 -1.49 2.31
H -2.37 -0.73 -0.86
H -1.82 -2.23 -1.13
H 0.25 -1.81 -0.21
H -0.18 -0.85 -2.62
H 0.94 1.27 -2.77
H 0.45 2.53 -0.49
H 2.11 2.05 -0.73
H 1.87 0.09 0.68
H 1.15 1.43 1.56
H -1.11 0.75 0.65
H -1.37 -1.27 2.09

Harmonic vibrations (cm^-1): 76, 88, 153, 191, 254, 266, 292, 310, 444, 450, 472, 541, 568, 687, 702, 767, 853, 859, 912, 921, 980, 990, 1007, 1061, 1075, 1096, 1118, 1136, 1160, 1176, 1220, 1243, 1285, 1303, 1328, 1364, 1381, 1397, 1401, 1422, 1426, 1436, 1486, 1505, 1658, 1698, 3018, 3019, 3037, 3051, 3072, 3109, 3136, 3143, 3169, 3486, 3576
Zero-point energy: 466 kJ/mol
Entropy at 298.15 K (vibrations below 60 cm^-1 counted as 60): 398.1 J/(mol K)
Rotational constants (GHz): 1.933, 1.049, 0.801

N[C@H]1C=CCC[C@H]1C1CC1, C9H15N

25
N[C@H]1C=CCC[C@H]1C1CC1
N 0.36 -2.20 -0.54
C 0.94 -0.96 -0.02
C 2.06 -0.55 -0.93
C 2.04 0.55 -1.68
C 0.88 1.50 -1.72
C -0.37 0.89 -1.11
C -0.04 0.20 0.21
C -1.29 -0.23 0.94
C -1.22 -0.50 2.42
C -1.95 0.72 1.90
H -0.05 -2.04 -1.45
H -0.37 -2.54 0.07
H 1.37 -1.22 0.96
H 2.91 -1.22 -0.97
H 2.89 0.78 -2.31
H 0.70 1.82 -2.75
H 1.15 2.41 -1.17
H -0.79 0.15 -1.81
H -1.14 1.64 -0.96
H 0.48 0.93 0.84
H -1.96 -0.86 0.37
H -0.27 -0.34 2.91
H -1.81 -1.31 2.82
H -1.48 1.68 2.05
H -3.02 0.72 1.95

Harmonic vibrations (cm^-1): 73, 99, 153, 164, 262, 274, 317, 326, 402, 443, 488, 500, 608, 715, 742, 783, 812, 836, 849, 873, 903, 922, 949, 989, 995, 1002, 1033, 1048, 1072, 1075, 1105, 1127, 1146, 1164, 1179, 1202, 1212, 1226, 1237, 1268, 1300, 1331, 1352, 1376, 1387, 1401, 1434, 1440, 1474, 1484, 1499, 1518, 1649, 1702, 2990, 3014, 3020, 3028, 3064, 3077, 3139, 3143, 3150, 3153, 3178, 3224, 3238, 3494, 3588
Zero-point energy: 595 kJ/mol
Entropy at 298.15 K (vibrations below 60 cm^-1 counted as 60): 399.3 J/(mol K)
Rotational constants (GHz): 2.249, 0.997, 0.796

N[C@H]1C=CCC[C@@H]1C1CC1, C9H15N

25
N[C@H]1C=CCC[C@@H]1C1CC1
N 1.64 -0.13 -1.75
C 0.90 0.68 -0.78
C 0.18 1.76 -1.53
C -1.04 2.20 -1.23
C -1.83 1.68 -0.06
C -0.95 0.88 0.89
C -0.06 -0.10 0.12
C 0.67 -1.03 1.06
C 1.00 -2.44 0.65
C -0.06 -2.18 1.68
H 0.99 -0.55 -2.41
H 2.10 -0.90 -1.27
H 1.66 1.14 -0.13
H 0.72 2.18 -2.38
H -1.50 2.97 -1.84
H -2.29 2.52 0.47
H -2.65 1.06 -0.42
H -0.30 1.56 1.46
H -1.56 0.34 1.61
H -0.71 -0.71 -0.53
H 1.40 -0.54 1.69
H 1.94 -2.87 0.98
H 0.68 -2.76 -0.33
H 0.15 -2.44 2.70
H -1.09 -2.33 1.38

Harmonic vibrations (cm^-1): 85, 99, 154, 164, 256, 279, 313, 346, 370, 446, 473, 492, 559, 693, 732, 790, 826, 844, 865, 884, 914, 928, 940, 980, 998, 1000, 1047, 1053, 1076, 1095, 1111, 1132, 1139, 1168, 1182, 1205, 1216, 1224, 1227, 1266, 1287, 1312, 1372, 1374, 1381, 1394, 1429, 1437, 1473, 1484, 1498, 1517, 1658, 1703, 2979, 2995, 3014, 3022, 3063, 3078, 3136, 3138, 3144, 3154, 3176, 3224, 3237, 3484, 3575
Zero-point energy: 594 kJ/mol
Entropy at 298.15 K (vibrations below 60 cm^-1 counted as 60): 398.9 J/(mol K)
Rotational constants (GHz): 2.166, 1.042, 0.756

N[C@H]1C=CCC[C@H]1[C@@H]1CO1, C8H13NO

23
N[C@H]1C=CCC[C@H]1[C@@H]1CO1
N -0.00 0.63 2.17
C -0.76 0.08 1.05
C -1.74 1.12 0.59
C -1.69 1.70 -0.61
C -0.64 1.40 -1.64
C 0.55 0.67 -1.02
C 0.06 -0.46 -0.13
C 1.21 -1.31 0.34
C 1.49 -2.63 -0.23
O 0.86 -2.50 1.05
H 0.58 -0.07 2.60
H 0.59 1.39 1.87
H -1.32 -0.76 1.46
H -2.50 1.41 1.30
H -2.44 2.44 -0.87
H -1.07 0.79 -2.44
H -0.31 2.33 -2.11
H 1.22 0.29 -1.80
H 1.13 1.38 -0.42
H -0.61 -1.10 -0.72
H 2.04 -0.77 0.78
H 2.49 -3.02 -0.20
H 0.85 -3.01 -1.01

Harmonic vibrations (cm^-1): 60, 95, 156, 172, 264, 277, 329, 343, 396, 476, 497, 513, 611, 720, 746, 805, 830, 845, 883, 904, 927, 966, 992, 999, 1032, 1072, 1098, 1103, 1129, 1151, 1166, 1175, 1190, 1205, 1229, 1267, 1288, 1297, 1334, 1351, 1378, 1394, 1406, 1437, 1464, 1485, 1500, 1535, 1649, 1703, 3014, 3018, 3025, 3054, 3068, 3074, 3110, 3117, 3157, 3182, 3205, 3498, 3595
Zero-point energy: 532 kJ/mol
Entropy at 298.15 K (vibrations below 60 cm^-1 counted as 60): 397.6 J/(mol K)
Rotational constants (GHz): 2.333, 1.000, 0.800

N[C@H]1C=CCC[C@@H]1Oc1ccccc1, C12H15NO

29
N[C@H]1C=CCC[C@@H]1Oc1ccccc1
N 1.37 1.84 -2.00
C 1.05 1.94 -0.58
C 0.35 3.25 -0.31
C -0.64 3.39 0.57
C -1.14 2.27 1.43
C -0.20 1.07 1.40
C 0.22 0.79 -0.04
O 1.02 -0.38 -0.15
C 0.42 -1.60 -0.15
C 1.28 -2.69 -0.30
C 0.76 -3.97 -0.33
C -0.61 -4.19 -0.22
C -1.46 -3.10 -0.07
C -0.95 -1.80 -0.03
H 0.52 1.86 -2.54
H 1.82 0.95 -2.18
H 2.01 1.92 -0.04
H 0.69 4.09 -0.90
H -1.10 4.36 0.69
H -2.14 1.97 1.10
H -1.26 2.62 2.46
H -0.66 0.19 1.84
H 0.71 1.29 1.97
H -0.67 0.69 -0.68
H 2.34 -2.50 -0.38
H 1.44 -4.81 -0.45
H -1.01 -5.20 -0.24
H -2.52 -3.26 0.03
H -1.64 -0.98 0.09

Harmonic vibrations (cm^-1): 37, 66, 83, 123, 203, 221, 248, 279, 311, 333, 392, 422, 448, 479, 513, 529, 577, 596, 624, 696, 704, 754, 764, 823, 835, 874, 887, 900, 903, 930, 978, 983, 997, 1000, 1014, 1045, 1052, 1089, 1105, 1108, 1122, 1138, 1170, 1186, 1194, 1217, 1232, 1264, 1278, 1312, 1330, 1336, 1359, 1373, 1388, 1398, 1413, 1434, 1486, 1491, 1506, 1532, 1635, 1652, 1660, 1701, 3003, 3016, 3026, 3045, 3071, 3101, 3160, 3182, 3183, 3190, 3203, 3211, 3218, 3487, 3578
Zero-point energy: 654 kJ/mol
Entropy at 298.15 K (vibrations below 60 cm^-1 counted as 60): 453.9 J/(mol K)
Rotational constants (GHz): 1.572, 0.388, 0.338

N[C@H]1C=CCC[C@@H]1S, C6H11NS

19
N[C@H]1C=CCC[C@@H]1S
N 1.30 -1.76 -1.08
C 0.63 -0.49 -0.80
C -0.81 -0.60 -1.20
C -1.82 -0.06 -0.52
C -1.63 0.77 0.71
C -0.17 1.18 0.90
C 0.74 -0.01 0.65
S 2.47 0.33 1.13
H 2.26 -1.71 -0.77
H 0.85 -2.50 -0.56
H 1.11 0.26 -1.43
H -1.00 -1.18 -2.10
H -2.84 -0.21 -0.87
H -1.97 0.21 1.59
H -2.26 1.66 0.66
H 0.08 1.97 0.18
H -0.01 1.59 1.89
H 0.45 -0.83 1.31
H 2.63 1.38 0.31

Harmonic vibrations (cm^-1): 100, 176, 203, 234, 286, 317, 336, 373, 450, 468, 553, 683, 696, 786, 843, 886, 901, 934, 953, 988, 999, 1050, 1097, 1105, 1135, 1180, 1217, 1221, 1251, 1284, 1303, 1368, 1372, 1374, 1396, 1429, 1484, 1498, 1659, 1703, 2688, 2997, 3019, 3025, 3038, 3068, 3098, 3159, 3181, 3482, 3571
Zero-point energy: 428 kJ/mol
Entropy at 298.15 K (vibrations below 60 cm^-1 counted as 60): 371.1 J/(mol K)
Rotational constants (GHz): 2.519, 1.442, 0.973